**Enthalpies of homolysis, calculated (gas phase, 298.15 K, machine-learned potential, ±2 kJ/mol)**

N#CCCC(CN)CC(=O)O

bond: radicals formed; enthalpy of homolysis (kJ/mol)
- C-C: [C]#N + [CH2]CC(CN)CC(=O)O; 509
- O-H: N#CCCC(CN)CC([O])=O + hydrogen atom, [H]; 461
- C-O: N#CCCC(CN)C[C]=O + hydroxyl radical, [OH]; 460
- N-H: N#CCCC(C[NH])CC(=O)O + hydrogen atom, [H]; 421
- C-H: N#CC[CH]C(CN)CC(=O)O + hydrogen atom, [H]; 419
- C-H: N#CCC[C](CN)CC(=O)O + hydrogen atom, [H]; 405
- C-H: N#CCCC([CH]C(=O)O)CN + hydrogen atom, [H]; 396
- C-C: [CH2]C(CN)CCC#N + O=[C]O; 390
- C-H: N#C[CH]CC(CN)CC(=O)O + hydrogen atom, [H]; 387
- C-H: N#CCCC([CH]N)CC(=O)O + hydrogen atom, [H]; 382
- C-C: [CH2]CC#N + NC[CH]CC(=O)O; 371
- C-N: [CH2]C(CCC#N)CC(=O)O + amino radical, [NH2]; 362
- C-C: N#CCC[CH]CN + [CH2]C(=O)O; 355
- C-C: [CH2]C#N + [CH2]C(CN)CC(=O)O; 348
- C-C: N#CCC[CH]CC(=O)O + [CH2]N; 343

CN(C)CNC(=O)NCC(=O)O

- O-H: CN(C)CNC(=O)NCC([O])=O + hydrogen atom, [H]; 464
- C-O: CN(C)CNC(=O)NC[C]=O + hydroxyl radical, [OH]; 461
- N-H: CN(C)C[N]C(=O)NCC(=O)O + hydrogen atom, [H]; 444
- N-H: CN(C)CNC(=O)[N]CC(=O)O + hydrogen atom, [H]; 441
- C-N: CN(C)C[NH] + O=[C]NCC(=O)O; 411
- C-N: CN(C)CN[C]=O + [NH]CC(=O)O; 404
- C-H: [CH2]N(C)CNC(=O)NCC(=O)O + hydrogen atom, [H]; 396
- C-H: CN(C)[CH]NC(=O)NCC(=O)O + hydrogen atom, [H]; 389
- C-N: CN(C)CNC([NH])=O + [CH2]C(=O)O; 374
- C-N: [CH2]N(C)C + [NH]C(=O)NCC(=O)O; 371
- C-C: [CH2]NC(=O)NCN(C)C + O=[C]O; 365
- C-H: CN(C)CNC(=O)N[CH]C(=O)O + hydrogen atom, [H]; 350
- C-N: methyl radical, [CH3] + C[N]CNC(=O)NCC(=O)O; 347
- C-N: C[N]C + [CH2]NC(=O)NCC(=O)O; 330

Fc1cnsc1

- C-F: fluorine atom, [F] + [c]1cnsc1; 521
- C-H: Fc1[c]snc1 + hydrogen atom, [H]; 497
- C-H: Fc1[c]nsc1 + hydrogen atom, [H]; 470

CC(=O)c1ncc([N+](=O)[O-])cn1

- C-H: CC(=O)c1n[c]c([N+](=O)[O-])cn1 + hydrogen atom, [H]; 455
- C-H: [CH2]C(=O)c1ncc([N+](=O)[O-])cn1 + hydrogen atom, [H]; 399
- C-C: acetyl radical, C[C]=O + O=[N+]([O-])c1cn[c]nc1; 381
- C-C: methyl radical, [CH3] + O=[C]c1ncc([N+](=O)[O-])cn1; 360
- C-N: CC(=O)c1nc[c]cn1 + O=[N+][O-]; 293

COc1cc(OC(C)=O)c(C=O)o1

- C-H: COc1[c]c(OC(C)=O)c(C=O)o1 + hydrogen atom, [H]; 507
- C-O: methoxy radical, C[O] + CC(=O)Oc1c[c]oc1C=O; 463
- C-C: COc1cc(OC(C)=O)[c]o1 + formyl radical, [CH]=O; 457
- C-O: COc1c[c]c(C=O)o1 + CC([O])=O; 436
- C-H: [CH2]Oc1cc(OC(C)=O)c(C=O)o1 + hydrogen atom, [H]; 417
- C-H: [CH2]C(=O)Oc1cc(OC)oc1C=O + hydrogen atom, [H]; 414
- C-C: COc1cc(O[C]=O)c(C=O)o1 + methyl radical, [CH3]; 400
- C-H: COc1cc(OC(C)=O)c([C]=O)o1 + hydrogen atom, [H]; 380
- C-O: COc1cc([O])c(C=O)o1 + acetyl radical, C[C]=O; 286
- C-O: methyl radical, [CH3] + CC(=O)Oc1cc([O])oc1C=O; 194

CC(C)c1cncc(-c2ccccc2)c1

- C-C: CC(C)c1c[c]cnc1 + phenyl radical, [c]1ccccc1; 494
- C-H: CC(C)c1cncc(-c2cc[c]cc2)c1 + hydrogen atom, [H]; 473
- C-H: CC(C)c1cncc(-c2[c]cccc2)c1 + hydrogen atom, [H]; 471
- C-H: CC(C)c1cncc(-c2c[c]ccc2)c1 + hydrogen atom, [H]; 471
- C-H: CC(C)c1[c]c(-c2ccccc2)cnc1 + hydrogen atom, [H]; 466
- C-H: CC(C)c1[c]ncc(-c2ccccc2)c1 + hydrogen atom, [H]; 446
- C-H: CC(C)c1cn[c]c(-c2ccccc2)c1 + hydrogen atom, [H]; 446
- C-H: [CH2]C(C)c1cncc(-c2ccccc2)c1 + hydrogen atom, [H]; 425
- C-C: isopropyl radical, C[CH]C + [c]1cncc(-c2ccccc2)c1; 425
- C-H: C[C](C)c1cncc(-c2ccccc2)c1 + hydrogen atom, [H]; 364
- C-C: methyl radical, [CH3] + C[CH]c1cncc(-c2ccccc2)c1; 323